Bond lengths and angles of C[C@@]12N[C@@H](CCO)[C@@](F)(/N=C(\O)n3nc(Cl)nc3NO)[C@]1(Cl)S2 (computed, isolated molecules, atoms numbered as in the SMILES, hydrogens last)

bond: length (Å)
C1-C2: 1.494
C2-N3: 1.441
N3-C4: 1.466
C4-C5: 1.517
C5-C6: 1.524
C6-O7: 1.422
C4-C8: 1.555
C8-F9: 1.390
C8-N10: 1.418
N10=C11: 1.258
C11-O12: 1.336
C11-N13: 1.394
N13:N14: 1.382
N14:C15: 1.310
C15-Cl16: 1.694
C15:N17: 1.355
N17:C18: 1.327
C18-N19: 1.341
N19-O20: 1.406
C8-C21: 1.527
C21-Cl22: 1.744
C21-S23: 1.799
C21-C2: 1.492
S23-C2: 1.837
C18:N13: 1.364

angle: value (degrees)
C1-C2-N3: 116.3
C1-C2-C21: 124.0
C1-C2-S23: 118.4
N3-C2-C21: 109.9
N3-C2-S23: 113.5
C21-C2-S23: 64.4
C2-N3-C4: 107.1
N3-C4-C5: 112.1
N3-C4-C8: 105.7
C5-C4-C8: 116.3
C4-C5-C6: 114.6
C5-C6-O7: 114.7
C4-C8-F9: 108.5
C4-C8-N10: 113.9